Reaction thermochemistry, computed (isolated molecules, 298.15 K, ±0.03 eV)

{"reaction": "C=CCNc1cccc(S)c1 + C=CC=C (1,3-butadiene) -> Sc1cccc(NCC2CC=CCC2)c1", "delta_h_ev": -1.746, "delta_g_ev": -1.088, "log10_k": 18.4}
{"reaction": "C=CCNc1cccc(S)c1 + ClCl (chlorine) -> C=CCNc1cc(S)cc(Cl)c1 + Cl (hydrogen chloride)", "delta_h_ev": -1.276, "delta_g_ev": -1.271, "log10_k": 21.5}
{"reaction": "O=C(O)c1cccc(NC[N+](=O)[O-])c1 + O[N+](=O)[O-] (nitric acid) -> O=C(O)c1ccc([N+](=O)[O-])c(NC[N+](=O)[O-])c1 + O (water)", "delta_h_ev": -1.251, "delta_g_ev": -1.177, "log10_k": 19.9}
{"reaction": "O=C(O)c1cccc(NC[N+](=O)[O-])c1 + ClCl (chlorine) -> O=C(O)c1ccc(Cl)c(NC[N+](=O)[O-])c1 + Cl (hydrogen chloride)", "delta_h_ev": -1.285, "delta_g_ev": -1.258, "log10_k": 21.3}
{"reaction": "Fc1ccc(CCCC2CC2)cc1 + C (methane) -> CCCC1CC1 + Cc1ccc(F)cc1", "delta_h_ev": 0.139, "delta_g_ev": -0.003, "log10_k": 0.1}
{"reaction": "Fc1ccc(CCCC2CC2)cc1 + O[N+](=O)[O-] (nitric acid) -> O=[N+]([O-])c1cc(CCCC2CC2)ccc1F + O (water)", "delta_h_ev": -1.026, "delta_g_ev": -0.970, "log10_k": 16.4}
{"reaction": "C#Cc1cccc(C(=O)OCS)c1 + O (water) -> C#Cc1cccc(C(=O)O)c1 + OCS", "delta_h_ev": 0.143, "delta_g_ev": 0.060, "log10_k": -1.0}
{"reaction": "C#Cc1cccc(C(=O)OCS)c1 + [H][H] (hydrogen) -> C=Cc1cccc(C(=O)OCS)c1", "delta_h_ev": -1.789, "delta_g_ev": -1.410, "log10_k": 23.8}